One bond to hydrogen stretched or pressed, calculated positions (Å) and forces (eV/Å, ±0.009). Atoms in the order of the SMILES, hydrogens last

| molecule | bond | relaxed length (Å) | length (Å) | force on H, away from its neighbour (eV/Å) | energy above the relaxed shape (eV) |
| --- | --- | --- | --- | --- | --- |
| C=C[C@@H](OC/C=C\c1ccccc1)[N+](=O)[O-] | C1–H17 | 1.080 | 0.950 | 6.746 | 0.385 |
| O=C(Cc1ccco1)OO | C6–H14 | 1.074 | 1.396 | -5.007 | 1.077 |
| CC#CC[C@@H](CN)c1ccc(Cl)cc1 | C6–H21 | 1.098 | 1.428 | -3.989 | 0.906 |
| COCOC(=O)/C=C/c1ccc(F)cc1 | C1–H18 | 1.090 | 1.200 | -2.600 | 0.157 |
| C[Si](C)(C)C(=O)/C=C/CO | C1–H12 | 1.091 | 1.004 | 3.703 | 0.148 |
| CC(C)/C=C/C=C\C=C/C(F)F | C2–H16 | 1.094 | 1.007 | 3.575 | 0.142 |

# C=C[C@@H](OC/C=C\c1ccccc1)[N+](=O)[O-]

atom x y z Fx Fy Fz
C1 -2.464 2.155 -2.874 1.392 -2.226 5.981
C2 -1.482 1.277 -2.697 -0.030 0.000 0.186
C3 -1.111 0.737 -1.352 0.039 -0.016 -0.035
O4 -1.956 1.177 -0.378 -0.012 0.002 0.007
C5 -1.496 0.901 0.958 -0.010 -0.007 0.019
C6 -0.302 1.740 1.283 -0.034 0.038 0.000
C7 0.951 1.289 1.421 0.039 -0.012 -0.011
C8 1.378 -0.123 1.342 -0.008 0.006 0.005
C9 2.398 -0.477 0.455 0.014 0.003 -0.018
C10 2.790 -1.802 0.319 0.010 -0.011 -0.007
C11 2.182 -2.792 1.085 0.021 -0.008 -0.002
C12 1.188 -2.446 1.993 0.010 0.002 -0.026
C13 0.788 -1.121 2.120 -0.012 0.007 0.013
N14 -1.158 -0.809 -1.474 0.014 -0.003 0.014
O15 -0.250 -1.301 -2.125 -0.001 0.001 -0.011
O16 -2.069 -1.411 -0.943 -0.006 0.001 0.000
H17 -2.667 2.479 -3.744 -1.448 2.305 -6.172
H18 -3.047 2.515 -2.041 0.052 -0.053 0.062
H19 -0.890 0.903 -3.520 0.013 -0.006 -0.034
H20 -0.055 0.910 -1.124 -0.017 -0.008 0.001
H21 -1.294 -0.164 1.055 -0.003 0.008 0.000
H22 -2.343 1.150 1.593 0.015 0.003 -0.014
H23 -0.476 2.809 1.326 0.004 -0.022 0.002
H24 1.742 2.019 1.559 -0.008 -0.007 0.003
H25 2.870 0.289 -0.146 -0.002 -0.003 0.008
H26 3.566 -2.064 -0.387 -0.013 0.006 0.012
H27 2.485 -3.824 0.977 -0.008 0.017 0.004
H28 0.721 -3.208 2.600 -0.012 -0.014 0.016
H29 0.025 -0.854 2.839 0.002 -0.002 -0.001

# O=C(Cc1ccco1)OO

atom x y z Fx Fy Fz
O1 -0.428 1.558 -1.490 0.023 -0.019 -0.001
C2 0.493 0.784 -1.541 -0.020 0.020 -0.029
C3 1.180 0.110 -0.380 0.013 -0.022 -0.020
C4 0.220 -0.303 0.670 -0.040 -0.022 0.050
C5 -0.015 0.120 1.935 0.015 0.132 0.231
C6 -1.098 -0.679 2.429 -1.879 0.239 4.027
C7 -1.432 -1.518 1.420 -0.242 -0.142 0.188
O8 -0.637 -1.306 0.336 0.008 0.039 0.041
O9 1.075 0.426 -2.701 -0.002 0.005 0.037
O10 0.463 1.117 -3.802 0.007 -0.010 -0.008
H11 1.755 -0.738 -0.751 -0.004 0.008 0.008
H12 1.880 0.831 0.040 0.004 0.010 0.007
H13 0.511 0.904 2.450 -0.011 -0.016 -0.015
H14 -1.698 -0.618 3.688 2.135 -0.241 -4.523
H15 -2.172 -2.289 1.314 0.008 0.008 0.005
H16 -0.232 1.617 -3.326 -0.013 0.014 0.006

# CC#CC[C@@H](CN)c1ccc(Cl)cc1

atom x y z Fx Fy Fz
C1 4.205 2.391 1.665 -0.004 0.039 0.009
C2 3.132 1.814 0.860 0.046 0.018 0.038
C3 2.251 1.339 0.187 -0.046 -0.021 -0.027
C4 1.172 0.740 -0.597 -0.005 -0.002 -0.019
C5 0.212 -0.099 0.264 -0.280 0.335 -0.266
C6 -0.486 0.767 1.308 -1.875 1.838 -1.163
N7 -1.301 -0.066 2.187 0.149 0.503 -0.353
C8 -0.788 -0.827 -0.601 -0.015 -0.033 0.001
C9 -0.878 -2.217 -0.565 -0.001 0.011 -0.001
C10 -1.799 -2.904 -1.349 -0.011 -0.029 -0.018
C11 -2.645 -2.185 -2.181 0.010 0.004 0.031
Cl12 -3.798 -3.025 -3.163 -0.002 -0.007 -0.003
C13 -2.584 -0.798 -2.233 -0.007 -0.025 -0.024
C14 -1.658 -0.131 -1.444 0.024 0.053 -0.021
H15 4.367 3.435 1.404 -0.007 -0.029 0.003
H16 5.138 1.853 1.509 0.009 -0.006 -0.004
H17 3.960 2.342 2.725 0.002 -0.001 -0.009
H18 1.596 0.105 -1.376 0.010 -0.014 0.013
H19 0.613 1.528 -1.107 -0.010 -0.017 0.032
H20 0.800 -0.844 0.803 -0.007 0.014 0.082
H21 -1.224 1.789 0.637 2.179 -2.791 1.843
H22 0.275 1.261 1.912 -0.211 0.264 -0.124
H23 -2.076 -0.463 1.672 0.008 -0.061 -0.021
H24 -1.697 0.491 2.932 0.036 -0.017 -0.016
H25 -0.221 -2.773 0.091 0.001 -0.003 -0.002
H26 -1.862 -3.982 -1.318 0.000 0.013 0.003
H27 -3.253 -0.256 -2.885 0.003 0.004 0.001
H28 -1.618 0.950 -1.489 0.000 -0.044 0.015

# COCOC(=O)/C=C/c1ccc(F)cc1

atom x y z Fx Fy Fz
C1 -3.352 -2.726 -1.665 0.649 2.153 0.416
O2 -2.324 -3.351 -2.419 -0.111 0.118 0.093
C3 -1.160 -3.552 -1.709 0.041 -0.012 0.001
O4 -0.433 -2.327 -1.528 0.002 -0.021 -0.016
C5 -0.521 -1.728 -0.319 0.015 0.032 -0.022
O6 -1.159 -2.158 0.609 -0.005 -0.017 0.033
C7 0.272 -0.484 -0.313 -0.026 -0.018 0.044
C8 0.321 0.265 0.797 0.012 -0.008 -0.043
C9 1.052 1.517 0.975 -0.008 -0.017 0.024
C10 1.069 2.108 2.241 0.001 0.017 0.006
C11 1.753 3.294 2.476 0.005 -0.011 -0.012
C12 2.419 3.884 1.419 -0.004 0.011 0.009
F13 3.082 5.030 1.629 0.002 0.001 -0.001
C14 2.424 3.336 0.147 -0.023 -0.027 0.020
C15 1.738 2.151 -0.068 0.025 0.028 -0.034
H16 -4.247 -2.757 -2.278 0.027 0.100 -0.004
H17 -3.523 -3.257 -0.727 0.045 0.108 0.010
H18 -3.078 -1.584 -1.420 -0.631 -2.468 -0.524
H19 -0.518 -4.177 -2.320 -0.016 0.016 0.008
H20 -1.348 -3.988 -0.728 -0.004 0.006 0.002
H21 0.792 -0.234 -1.225 0.008 0.012 -0.019
H22 -0.234 -0.098 1.655 -0.005 -0.003 0.010
H23 0.540 1.629 3.054 -0.007 -0.006 0.006
H24 1.773 3.756 3.452 0.001 0.004 -0.004
H25 2.953 3.837 -0.649 0.010 0.005 -0.012
H26 1.734 1.722 -1.060 -0.002 0.001 0.008

# C[Si](C)(C)C(=O)/C=C/CO

atom x y z Fx Fy Fz
C1 -2.906 1.330 -0.028 0.808 -2.635 -2.165
Si2 -1.168 0.761 0.290 0.008 -0.052 -0.029
C3 -0.988 0.150 2.048 0.019 -0.011 -0.017
C4 0.045 2.141 -0.055 -0.002 0.006 -0.007
C5 -0.885 -0.697 -0.945 0.012 0.002 -0.011
O6 -1.821 -0.999 -1.681 -0.002 -0.009 -0.001
C7 0.376 -1.465 -1.063 0.021 0.005 0.021
C8 1.464 -1.227 -0.320 -0.026 -0.017 -0.015
C9 2.743 -1.990 -0.445 -0.013 0.021 -0.016
O10 3.835 -1.127 -0.731 0.011 0.005 -0.007
H11 -3.019 1.670 -1.057 0.026 -0.065 -0.017
H12 -3.152 2.085 0.586 -0.894 2.789 2.266
H13 -3.613 0.516 0.126 0.042 -0.044 -0.048
H14 -1.649 -0.697 2.234 -0.011 -0.004 0.000
H15 -1.262 0.944 2.745 0.000 0.009 0.016
H16 0.030 -0.163 2.281 -0.009 0.010 -0.002
H17 -0.019 2.464 -1.094 -0.002 -0.002 0.003
H18 1.078 1.856 0.144 0.004 -0.003 0.003
H19 -0.189 3.002 0.574 0.001 0.008 0.002
H20 0.370 -2.258 -1.805 0.003 0.003 0.004
H21 1.465 -0.426 0.411 -0.003 0.002 0.002
H22 2.643 -2.772 -1.202 0.002 0.002 -0.001
H23 2.993 -2.466 0.502 0.002 -0.015 0.013
H24 3.656 -0.694 -1.568 0.001 -0.006 0.008

# CC(C)/C=C/C=C\C=C/C(F)F

atom x y z Fx Fy Fz
C1 -0.064 -3.200 2.231 0.061 -0.064 -0.012
C2 0.456 -1.764 2.203 2.388 -2.015 -1.232
C3 1.709 -1.632 3.068 0.052 -0.079 -0.046
C4 0.748 -1.340 0.798 0.098 -0.086 -0.045
C5 0.160 -0.317 0.162 -0.010 -0.011 0.018
C6 0.490 0.048 -1.200 -0.009 0.036 -0.013
C7 -0.029 1.069 -1.916 0.023 -0.012 -0.014
C8 -1.028 1.999 -1.428 -0.019 0.035 -0.020
C9 -1.566 3.027 -2.105 0.010 -0.029 0.010
C10 -1.237 3.403 -3.503 -0.006 -0.038 -0.011
F11 -2.370 3.392 -4.262 0.014 0.002 0.011
F12 -0.766 4.681 -3.538 0.007 0.025 -0.005
H13 -0.975 -3.302 1.643 -0.009 0.001 -0.004
H14 -0.277 -3.511 3.254 -0.001 0.006 -0.011
H15 0.681 -3.884 1.822 -0.015 -0.001 0.003
H16 -0.257 -1.156 2.572 -2.529 2.159 1.314
H17 1.506 -1.948 4.091 -0.009 0.000 0.010
H18 2.509 -2.261 2.676 -0.001 0.011 0.017
H19 2.067 -0.605 3.089 0.006 0.029 0.000
H20 1.505 -1.919 0.271 -0.016 0.014 -0.005
H21 -0.592 0.257 0.690 -0.012 0.018 0.007
H22 1.238 -0.572 -1.681 0.001 -0.007 -0.001
H23 0.336 1.200 -2.926 -0.005 -0.007 0.012
H24 -1.374 1.856 -0.413 -0.003 -0.001 0.005
H25 -2.304 3.662 -1.636 -0.006 0.003 0.005
H26 -0.505 2.767 -3.993 -0.010 0.011 0.007